Distorted molecules, computed positions (Å) and forces (eV/Å, ±0.009). Atoms in the order of the SMILES, hydrogens last

**CCC(O)(O)CCl**

Energy above the relaxed shape: 3.716 eV

Positions:
C1 0.346 0.736 -1.797
C2 -0.422 0.835 -0.436
C3 0.015 -0.278 0.382
O4 -0.335 -1.598 -0.199
O5 1.469 -0.488 0.547
C6 -0.674 -0.347 1.723
Cl7 -0.280 -1.515 2.853
H8 1.432 0.960 -1.700
H9 0.000 -0.118 -2.251
H10 0.183 1.679 -2.380
H11 -0.009 1.715 0.009
H12 -1.484 0.581 -0.726
H13 0.427 -1.689 -1.059
H14 1.667 -0.906 1.200
H15 -1.922 -0.551 1.551
H16 -0.688 0.594 2.156

Forces:
C1 0.955 4.311 1.212
C2 1.229 -0.649 -2.897
C3 2.067 -6.306 1.744
O4 2.718 0.928 -3.965
O5 -4.532 10.134 -12.732
C6 -5.294 0.196 -2.095
Cl7 1.295 -1.696 1.400
H8 -0.455 -1.546 0.365
H9 -0.022 -1.759 -1.692
H10 -1.016 -1.008 0.047
H11 -1.147 1.074 0.541
H12 0.852 1.346 1.052
H13 -3.371 0.289 3.920
H14 2.919 -7.839 12.212
H15 3.454 0.699 -0.141
H16 0.346 1.826 1.025

Bond to hydrogen, length, relaxed length, force on H away from its neighbour:
C1–H8 1.113 1.089 -0.723
C1–H9 1.027 1.090 2.218
C1–H10 1.121 1.087 -0.725
C2–H11 1.069 1.090 0.666
C2–H12 1.130 1.091 -1.374
O4–H13 1.153 0.961 -5.176
O5–H14 0.800 0.965 14.782
C6–H15 1.276 1.085 -3.470
C6–H16 1.036 1.085 2.082

**FC(F)(F)O/C=C\C=C\C1CC1**

Energy above the relaxed shape: 0.515 eV

Positions:
F1 1.665 -3.242 -2.624
C2 2.360 -2.668 -1.647
F3 3.478 -2.237 -2.094
F4 2.644 -3.753 -0.807
O5 1.600 -1.837 -1.029
C6 2.148 -1.196 0.115
C7 1.542 -0.182 0.681
C8 0.261 0.399 0.268
C9 -0.283 1.456 0.868
C10 -1.606 1.996 0.484
C11 -2.864 1.454 1.174
C12 -2.608 1.280 -0.336
H13 3.084 -1.608 0.407
H14 2.058 0.228 1.559
H15 -0.181 -0.071 -0.681
H16 0.204 1.878 1.728
H17 -1.618 3.076 0.467
H18 -3.642 2.167 1.473
H19 -2.757 0.506 1.766
H20 -2.348 0.293 -0.681
H21 -3.191 1.924 -1.034

Forces:
F1 0.026 0.570 -0.494
C2 -0.906 -4.555 0.600
F3 1.624 0.964 -0.601
F4 0.409 0.904 -0.332
O5 -1.165 2.578 1.513
C6 0.187 -1.116 -1.505
C7 -0.696 1.113 0.906
C8 0.502 -1.265 -1.750
C9 -0.836 -0.474 -0.407
C10 0.088 0.514 1.278
C11 0.136 -0.968 -0.485
C12 -0.677 0.920 -0.143
H13 0.441 -0.160 0.313
H14 -0.321 -0.116 -0.396
H15 0.463 0.838 1.640
H16 0.116 0.236 0.241
H17 -0.057 0.117 -0.324
H18 0.484 -0.465 -0.053
H19 -0.140 1.247 -0.545
H20 -0.146 -0.038 -0.075
H21 0.469 -0.848 0.619

Bond to hydrogen, length, relaxed length, force on H away from its neighbour:
C6–H13 1.064 1.079 0.536
C7–H14 1.098 1.082 -0.511
C8–H15 1.148 1.082 -1.878
C9–H16 1.075 1.087 0.338
C10–H17 1.080 1.082 0.123
C11–H18 1.097 1.078 -0.660
C11–H19 1.123 1.079 -1.354
C12–H20 1.077 1.079 0.024
C12–H21 1.114 1.080 -1.123

**C=CCSCC(N)=O**

Energy above the relaxed shape: 0.209 eV

Positions:
C1 -1.264 -1.978 -0.279
C2 -1.302 -1.044 -1.180
C3 -1.227 0.433 -0.879
S4 0.418 1.127 -1.398
C5 1.457 0.182 -0.243
C6 1.229 0.497 1.227
N7 1.007 1.762 1.517
O8 1.304 -0.424 2.032
H9 -1.167 -1.741 0.784
H10 -1.347 -3.056 -0.564
H11 -1.400 -1.285 -2.206
H12 -1.921 0.983 -1.441
H13 -1.345 0.623 0.193
H14 1.357 -0.880 -0.394
H15 2.511 0.429 -0.492
H16 0.792 2.408 0.789
H17 0.806 1.990 2.504

Forces:
C1 -0.045 -2.449 1.533
C2 -0.163 2.243 -0.671
C3 1.652 -1.092 0.698
S4 -0.254 -0.453 0.335
C5 0.634 0.708 -0.452
C6 0.394 -2.278 -0.588
N7 -0.457 1.341 2.133
O8 -0.086 0.583 0.086
H9 0.004 -0.158 -0.320
H10 0.146 1.131 0.364
H11 -0.024 -0.248 -0.915
H12 -1.023 0.755 -0.656
H13 -0.084 0.029 -0.201
H14 -0.261 -0.292 0.023
H15 -0.578 0.033 0.097
H16 -0.083 0.298 -0.268
H17 0.228 -0.151 -1.198

Bond to hydrogen, length, relaxed length, force on H away from its neighbour:
C1–H9 1.093 1.082 -0.345
C1–H10 1.118 1.081 -1.194
C2–H11 1.058 1.084 0.946
C3–H12 1.049 1.090 1.424
C3–H13 1.095 1.091 -0.183
C5–H14 1.077 1.087 0.309
C5–H15 1.111 1.090 -0.563
N7–H16 0.997 1.004 0.407
N7–H17 1.033 1.004 -1.223